Geometry (computed, gas phase, Å, at the energy minimum)

19
C7H9FNP
H -0.775 0.667 3.063
C 1.547 -0.562 0.230
H -0.947 1.659 0.790
H -0.947 0.364 -3.483
H -0.337 2.175 -1.469
F 0.879 -1.200 3.714
H 2.221 -0.898 -0.548
N -1.980 -0.256 -1.785
C -0.223 0.878 0.981
H -1.798 -0.604 -0.852
C -0.730 -0.030 -2.489
P 0.550 1.109 -1.745
C 0.614 0.443 -0.050
C 0.790 -0.667 2.486
C -0.138 0.332 2.258
H -2.483 0.615 -1.675
C 1.636 -1.131 1.495
H 2.353 -1.906 1.721
H -0.233 -0.989 -2.642
SMILES: NC[P@H]c1ccc(F)cc1